## Reaction enthalpies from bond strengths (calculated, gas phase, 298.15 K, bond dissociation enthalpies in kJ/mol, ±2 kJ/mol)

O=C(O)c1cc(F)cc(S)c1 + hydrogen sulfide, S -> O=C(O)S + Fc1cccc(S)c1: ΔH 25.9 kJ/mol
  broken: C-C in O=C(O)c1cc(F)cc(S)c1 444.5, S-H in hydrogen sulfide, S 380.5
  formed: C-S in O=C(O)S 326.6, C-H in Fc1cccc(S)c1 472.5

CCC(=O)C1CC1 + hydrogen fluoride, F -> CCC(=O)F + cyclopropane, C1CC1: ΔH 6.0 kJ/mol
  broken: C-C in CCC(=O)C1CC1 400.5, F-H in hydrogen fluoride, F 570.3
  formed: C-F in CCC(=O)F 510.1, C-H in cyclopropane, C1CC1 454.7